## Calculated enthalpies of isomers (isolated molecules, 298.15 K)

### C10H11NO3 (±0.2 kcal/mol)

isomer: enthalpy above the lowest of these (kcal/mol)
CC(=O)C[C@@H]1C(=O)N[C@H]1c1ccco1: 1.1
CC(=O)C[C@@H]1C(=O)N[C@@H]1c1ccco1: 0.0

### C7H10BNO2 (±0.5 kcal/mol)

N#C[C@@]1(B(O)O)CC[C@@H]2C[C@@H]21: 39.5
OB(O)NCc1ccccc1: 0.0
CCc1cccnc1B(O)O: 16.3
N[C@@H](B(O)O)c1ccccc1: 19.9
C=CCc1ccc(B(O)O)[nH]1: 29.6
OB(O)c1ccc(C2CC2)[nH]1: 35.8
NCc1cccc(B(O)O)c1: 19.1
Nc1cccc(CB(O)O)c1: 12.1
Cc1ccc(N)cc1B(O)O: 13.6
C=C(C)c1ccc(B(O)O)[nH]1: 23.8
NCc1ccc(B(O)O)cc1: 19.1